Vibrations (calculated, gas phase, harmonic)

C=C(C)[C@H]1CC[C@@H](Cl)CC1, C9H15Cl:

Harmonic vibrations (cm^-1): 22, 70, 164, 185, 193, 204, 281, 344, 352, 371, 467, 485, 510, 538, 589, 720, 731, 794, 816, 861, 911, 912, 926, 943, 983, 1014, 1051, 1064, 1066, 1093, 1100, 1111, 1179, 1212, 1226, 1279, 1304, 1323, 1329, 1333, 1358, 1377, 1385, 1394, 1397, 1420, 1457, 1477, 1488, 1488, 1495, 1501, 1506, 1697, 3002, 3019, 3024, 3036, 3043, 3046, 3088, 3091, 3094, 3097, 3100, 3106, 3128, 3138, 3226
Zero-point energy: 6.059 eV
Entropy at 298.15 K (vibrations below 60 cm^-1 counted as 60): 417.8 J/(mol K)
Rotational constants (GHz): 2.132, 0.657, 0.631

C=C(C)[C@H]1CC[C@H](Cl)CC1, C9H15Cl:

Harmonic vibrations (cm^-1): 24, 70, 149, 187, 208, 232, 261, 268, 317, 421, 430, 455, 495, 542, 546, 732, 757, 803, 822, 875, 914, 915, 921, 980, 985, 1016, 1035, 1064, 1065, 1079, 1115, 1134, 1172, 1234, 1239, 1274, 1301, 1323, 1324, 1328, 1335, 1376, 1382, 1390, 1394, 1419, 1458, 1487, 1491, 1495, 1498, 1504, 1508, 1698, 3010, 3025, 3030, 3037, 3039, 3040, 3071, 3080, 3084, 3097, 3098, 3104, 3128, 3139, 3227
Zero-point energy: 6.054 eV
Entropy at 298.15 K (vibrations below 60 cm^-1 counted as 60): 420.5 J/(mol K)
Rotational constants (GHz): 3.004, 0.514, 0.496

O=C(Cc1ccccc1)c1ccnnc1, C12H10N2O:

Harmonic vibrations (cm^-1): 23, 27, 56, 95, 148, 169, 236, 306, 367, 372, 404, 411, 460, 470, 537, 605, 630, 671, 704, 720, 748, 763, 792, 834, 862, 889, 931, 948, 956, 992, 1010, 1010, 1013, 1018, 1051, 1067, 1080, 1104, 1110, 1159, 1174, 1184, 1203, 1220, 1298, 1308, 1313, 1339, 1369, 1379, 1477, 1489, 1491, 1534, 1593, 1626, 1633, 1653, 1748, 3058, 3115, 3169, 3176, 3189, 3198, 3199, 3206, 3210, 3218
Zero-point energy: 5.301 eV
Entropy at 298.15 K (vibrations below 60 cm^-1 counted as 60): 459.3 J/(mol K)
Rotational constants (GHz): 1.074, 0.401, 0.343

N#Cc1ccc(C[C@@H](N)C(=O)O)cc1, C10H10N2O2:

Harmonic vibrations (cm^-1): 41, 45, 73, 90, 138, 146, 222, 266, 307, 343, 387, 395, 412, 430, 523, 537, 548, 558, 603, 656, 688, 736, 779, 809, 839, 847, 866, 882, 891, 931, 978, 1004, 1038, 1043, 1104, 1133, 1176, 1201, 1218, 1227, 1233, 1245, 1296, 1322, 1351, 1372, 1407, 1432, 1446, 1487, 1547, 1609, 1660, 1662, 1835, 2282, 3056, 3066, 3120, 3175, 3199, 3208, 3213, 3498, 3536, 3604
Zero-point energy: 5.144 eV
Entropy at 298.15 K (vibrations below 60 cm^-1 counted as 60): 466.5 J/(mol K)
Rotational constants (GHz): 1.449, 0.369, 0.344

C=CCCOC(=O)OCC=O, C7H10O4:

Harmonic vibrations (cm^-1): 35, 55, 62, 81, 112, 114, 158, 249, 283, 286, 334, 391, 447, 553, 648, 671, 745, 781, 800, 819, 877, 941, 943, 959, 1013, 1025, 1054, 1082, 1113, 1184, 1201, 1274, 1301, 1308, 1321, 1331, 1349, 1399, 1408, 1429, 1460, 1464, 1493, 1506, 1695, 1796, 1811, 2937, 3050, 3061, 3084, 3101, 3120, 3142, 3148, 3152, 3238
Zero-point energy: 4.550 eV
Entropy at 298.15 K (vibrations below 60 cm^-1 counted as 60): 456.6 J/(mol K)
Rotational constants (GHz): 2.495, 0.502, 0.458

N#C/C=C/C(=O)O, C4H3NO2:

Harmonic vibrations (cm^-1): 111, 129, 134, 267, 430, 434, 536, 612, 655, 737, 886, 951, 993, 1012, 1168, 1266, 1308, 1400, 1685, 1808, 2280, 3197, 3223, 3772
Zero-point energy: 1.797 eV
Entropy at 298.15 K (vibrations below 60 cm^-1 counted as 60): 342.4 J/(mol K)
Rotational constants (GHz): 10.282, 1.224, 1.093